## Electron affinities of radicals (calculated, isolated molecules, 298.15 K, machine-learned potential, ±2 kJ/mol)

radical: anion; electron affinity (kJ/mol)
[CH2]C(=O)NC1CC(C(F)(F)F)OC1=O: [CH2-]C(=O)NC1CC(C(F)(F)F)OC1=O; 204.6
CC(=O)[N]C1CC(C(F)(F)F)OC1=O: CC(=O)[N-]C1CC(C(F)(F)F)OC1=O; 334.5
CC(=O)N[C]1CC(C(F)(F)F)OC1=O: CC(=O)N[C-]1CC(C(F)(F)F)OC1=O; 209.0
[CH2]C(=O)NC1CC(C(N)=O)OC1=O: [CH2-]C(=O)NC1CC(C(N)=O)OC1=O; 193.9
CC(=O)[N]C1CC(C(N)=O)OC1=O: CC(=O)[N-]C1CC(C(N)=O)OC1=O; 349.8
CC(=O)N[C]1CC(C(N)=O)OC1=O: CC(=O)N[C-]1CC(C(N)=O)OC1=O; 203.5
CC(=O)NC1C[C](C(N)=O)OC1=O: CC(=O)NC1C[C-](C(N)=O)OC1=O; 178.1
CC(=O)NC1CC(C([NH])=O)OC1=O: CC(=O)NC1CC(C([NH-])=O)OC1=O; 344.4
[CH2]C(=O)NC1CC(C2CC2)OC1=O: [CH2-]C(=O)NC1CC(C2CC2)OC1=O; 177.8
CC(=O)[N]C1CC(C2CC2)OC1=O: CC(=O)[N-]C1CC(C2CC2)OC1=O; 300.4
CC(=O)N[C]1CC(C2CC2)OC1=O: CC(=O)N[C-]1CC(C2CC2)OC1=O; 170.8
[CH2]C(=O)NC1CC(C=O)OC1=O: [CH2-]C(=O)NC1CC(C=O)OC1=O; 215.1
CC(=O)[N]C1CC(C=O)OC1=O: CC(=O)[N-]C1CC(C=O)OC1=O; 334.5
CC(=O)N[C]1CC(C=O)OC1=O: CC(=O)N[C-]1CC(C=O)OC1=O; 202.6
CC(=O)NC1C[C](C=O)OC1=O: CC(=O)NC1C[C-](C=O)OC1=O; 210.4